# Computed geometry and vibrations (gas phase, Å, at the energy minimum)

## O=[N+]([O-])c1nnn(C#CNC/N=N/c2cccnc2)n1, C9H7N9O2

Frequencies (harmonic, cm-1): 23, 31, 37, 47, 65, 72, 100, 122, 144, 206, 216, 242, 249, 307, 375, 382, 406, 413, 431, 446, 465, 521, 536, 591, 626, 630, 664, 674, 705, 719, 741, 791, 831, 846, 906, 939, 949, 987, 1005, 1016, 1021, 1040, 1058, 1073, 1087, 1132, 1154, 1214, 1217, 1237, 1274, 1276, 1294, 1337, 1357, 1363, 1427, 1456, 1459, 1474, 1505, 1507, 1536, 1585, 1619, 1627, 1634, 2237, 3080, 3138, 3181, 3193, 3206, 3217, 3588
Zero-point energy: 480.0 kJ/mol
Entropy at 298.15 K (vibrations below 60 cm^-1 counted as 60): 560.0 J/(mol K)
Rotational constants (GHz): 0.424, 0.251, 0.161

27
O=[N+]([O-])c1nnn(C#CNC/N=N/c2cccnc2)n1 C9H7N9O2
O 4.979 -0.300 1.841
H -3.076 -1.644 1.438
C -3.310 0.370 0.941
H 0.953 -0.513 -0.767
C -0.550 -0.498 2.872
H -2.485 0.983 -2.836
H -3.274 1.291 1.520
N -2.596 0.656 -0.316
O 3.670 -0.467 0.106
N 0.810 -0.429 2.829
C -1.588 -0.633 2.246
N 2.806 -0.260 3.512
N 3.891 -0.383 1.304
N -0.734 0.985 -3.928
C -1.428 0.757 -2.815
N 1.513 -0.489 1.698
H 2.288 -0.058 -2.851
C 1.230 0.158 -2.808
C 0.499 -0.099 -1.657
N -2.816 -0.721 1.748
H 1.115 0.906 -4.820
C 2.731 -0.379 2.175
N 1.573 -0.292 3.925
C -0.850 0.228 -1.661
H -4.346 0.170 0.677
N -1.578 -0.038 -0.466
C 0.573 0.697 -3.907

## C#CCSC(=O)CCC(=O)O, C7H8O3S

Frequencies (harmonic, cm-1): 19, 38, 42, 53, 93, 179, 185, 248, 289, 302, 316, 453, 494, 499, 511, 527, 623, 648, 650, 658, 730, 743, 820, 870, 952, 969, 988, 1013, 1088, 1165, 1219, 1223, 1258, 1274, 1324, 1388, 1435, 1444, 1454, 1462, 1753, 1818, 2180, 3060, 3074, 3075, 3110, 3129, 3132, 3465, 3773
Zero-point energy: 366.2 kJ/mol
Entropy at 298.15 K (vibrations below 60 cm^-1 counted as 60): 463.9 J/(mol K)
Rotational constants (GHz): 2.284, 0.439, 0.423

19
C#CCSC(=O)CCC(=O)O C7H8O3S
H -1.728 0.719 -1.638
C -0.891 1.219 0.292
H -2.012 2.377 -1.143
C -0.003 -0.006 0.334
C 0.004 -3.830 2.126
C 0.740 -2.911 1.873
O -0.384 2.148 -3.235
C -1.279 1.570 -1.130
O 0.091 -0.795 -0.572
O 1.001 2.263 -1.478
H 2.516 -1.827 2.194
C 1.625 -1.796 1.571
H -0.644 -4.642 2.343
C -0.088 2.021 -1.929
S 0.860 -0.182 1.875
H -0.375 2.047 0.778
H 1.921 -1.813 0.524
H 0.424 2.448 -3.670
H -1.778 0.991 0.884

## FC(F)(F)[C@@H]1OCC[C@@H]2CCC[C@H]2O1, C9H13F3O2

Frequencies (harmonic, cm-1): 39, 52, 68, 113, 157, 200, 243, 287, 301, 309, 344, 371, 408, 476, 510, 540, 564, 598, 626, 685, 745, 776, 809, 864, 886, 921, 928, 961, 974, 997, 1032, 1048, 1062, 1109, 1128, 1149, 1167, 1181, 1200, 1207, 1212, 1229, 1262, 1272, 1286, 1303, 1318, 1328, 1329, 1341, 1344, 1375, 1383, 1411, 1414, 1425, 1449, 1480, 1496, 1503, 1508, 1524, 3009, 3028, 3029, 3031, 3044, 3056, 3064, 3072, 3078, 3096, 3111, 3112, 3127
Zero-point energy: 580.7 kJ/mol
Entropy at 298.15 K (vibrations below 60 cm^-1 counted as 60): 460.4 J/(mol K)
Rotational constants (GHz): 1.220, 0.499, 0.403

27
FC(F)(F)[C@@H]1OCC[C@@H]2CCC[C@H]2O1 C9H13F3O2
H 2.769 -0.456 -2.036
F 0.549 2.314 3.071
C -2.052 -0.816 0.717
F 1.269 0.297 2.840
C 0.169 1.041 2.965
H 1.022 1.938 -1.483
H -2.624 0.059 0.398
C -1.275 -1.422 -0.437
C 0.659 -1.019 -2.088
H -1.633 1.545 1.954
C -0.783 0.878 1.776
C 0.542 0.357 -0.153
H 1.036 -1.959 -1.680
H 1.063 -0.330 0.517
F -0.431 0.700 4.105
C 1.803 0.023 -2.184
H 2.417 1.392 -0.558
C 1.522 1.057 -1.077
O -0.190 1.328 0.598
H -0.688 -2.255 -0.043
C -0.355 -0.422 -1.112
H 1.831 0.498 -3.162
H -1.981 -1.838 -1.161
H -0.960 0.332 -1.629
H -2.739 -1.543 1.145
O -1.158 -0.453 1.772
H 0.214 -1.246 -3.056

## CC(C)CC(=O)C(=O)COc1ccccc1, C13H16O3

Frequencies (harmonic, cm-1): 12, 26, 30, 42, 73, 90, 138, 175, 209, 227, 246, 274, 302, 310, 332, 361, 412, 420, 433, 470, 514, 535, 550, 612, 630, 687, 701, 762, 800, 822, 828, 838, 897, 908, 937, 948, 976, 980, 995, 996, 1014, 1015, 1046, 1105, 1118, 1139, 1149, 1171, 1196, 1199, 1236, 1257, 1282, 1295, 1320, 1340, 1360, 1374, 1381, 1406, 1411, 1428, 1468, 1471, 1492, 1493, 1501, 1512, 1514, 1533, 1639, 1652, 1755, 1783, 3029, 3031, 3040, 3045, 3055, 3101, 3106, 3110, 3112, 3117, 3118, 3183, 3191, 3202, 3208, 3214
Zero-point energy: 696.3 kJ/mol
Entropy at 298.15 K (vibrations below 60 cm^-1 counted as 60): 534.1 J/(mol K)
Rotational constants (GHz): 0.884, 0.298, 0.253

32
CC(C)CC(=O)C(=O)COc1ccccc1 C13H16O3
H 1.681 0.856 2.904
C -0.376 2.715 -1.404
C 0.464 -2.801 2.875
H -0.332 -0.239 -3.209
C 1.541 -2.436 3.664
C 1.194 1.964 -3.210
H 0.645 2.511 -3.978
O -1.240 -2.306 1.362
H 0.104 -3.819 2.845
C 1.344 -0.171 2.902
H -2.819 -1.877 0.200
O -2.853 0.351 -1.416
C -1.899 -1.396 0.528
H -2.190 -0.481 1.051
O -0.037 -1.574 -0.984
H -0.217 0.235 1.497
H -1.453 1.135 -3.390
C -0.180 -1.844 2.091
C -0.823 0.585 -2.691
C 0.252 1.515 -2.102
H 0.830 0.941 -1.372
C 1.989 -1.116 3.684
H 1.968 2.623 -2.817
C -1.085 -1.046 -0.704
H 2.830 -0.833 4.299
C -1.704 0.020 -1.620
H 2.035 -3.184 4.267
H 1.681 1.112 -3.683
H -0.957 3.307 -2.114
C 0.258 -0.524 2.100
H -1.048 2.419 -0.598
H 0.395 3.357 -0.980

## CC(C)(C)N1C[C@@H](C(=O)O)CC1=O, C9H15NO3

Frequencies (harmonic, cm-1): 20, 44, 86, 108, 145, 178, 224, 247, 265, 271, 305, 322, 340, 362, 407, 436, 453, 506, 563, 591, 624, 631, 659, 751, 769, 835, 884, 939, 944, 949, 967, 1004, 1020, 1056, 1060, 1075, 1123, 1173, 1182, 1197, 1249, 1263, 1271, 1274, 1282, 1310, 1330, 1339, 1399, 1402, 1429, 1431, 1442, 1478, 1480, 1497, 1501, 1506, 1516, 1533, 1542, 1760, 1815, 3034, 3035, 3039, 3043, 3057, 3087, 3107, 3112, 3118, 3122, 3127, 3139, 3148, 3163, 3766
Zero-point energy: 627.2 kJ/mol
Entropy at 298.15 K (vibrations below 60 cm^-1 counted as 60): 474.9 J/(mol K)
Rotational constants (GHz): 1.547, 0.478, 0.415

28
CC(C)(C)N1C[C@@H](C(=O)O)CC1=O C9H15NO3
H 0.141 0.591 2.734
H -0.656 -0.248 -2.684
O -2.504 2.452 2.747
H -1.131 -1.653 -1.712
O -2.987 0.307 2.318
C -1.155 1.364 1.156
C 1.092 0.585 0.841
H 0.110 -1.813 -2.950
C -0.292 -1.147 -2.188
C 0.196 1.255 1.869
H 1.679 -2.801 -1.268
O 2.299 0.473 0.940
H -3.232 2.310 3.365
C 1.965 -0.154 -1.959
H 0.611 2.204 2.192
H 2.089 -1.889 0.191
H -1.203 2.319 0.633
H -1.501 -0.700 0.604
C -2.314 1.281 2.107
H 0.470 -2.590 0.002
H -1.705 0.437 -0.734
C 1.296 -2.106 -0.521
H 2.791 0.081 -1.296
C -1.114 0.216 0.150
N 0.305 0.110 -0.171
H 1.615 0.766 -2.428
C 0.821 -0.822 -1.198
H 2.315 -0.827 -2.741

## CO[C@@H](C=O)/C=C\N(C)C, C7H13NO2

Frequencies (harmonic, cm-1): 41, 74, 97, 114, 143, 166, 199, 218, 235, 269, 310, 326, 365, 418, 478, 530, 537, 722, 735, 836, 948, 963, 1033, 1050, 1088, 1093, 1122, 1132, 1154, 1174, 1187, 1222, 1269, 1276, 1301, 1350, 1393, 1413, 1452, 1460, 1482, 1491, 1494, 1504, 1511, 1514, 1524, 1535, 1700, 1772, 2930, 2983, 2987, 3000, 3059, 3067, 3086, 3094, 3135, 3144, 3147, 3164, 3191
Zero-point energy: 516.8 kJ/mol
Entropy at 298.15 K (vibrations below 60 cm^-1 counted as 60): 448.6 J/(mol K)
Rotational constants (GHz): 2.294, 0.721, 0.643

23
CO[C@@H](C=O)/C=C\N(C)C C7H13NO2
N 1.796 0.458 -0.754
H -4.192 -1.290 0.758
C 1.053 1.634 -0.356
O -2.208 -1.301 0.380
H 1.838 -1.533 -1.210
H -0.745 -1.520 2.507
C 0.056 -1.242 -0.213
C 2.753 0.698 -1.816
H 2.267 0.990 -2.754
C -3.336 -0.643 0.923
H 1.741 2.476 -0.317
C -0.634 -0.536 2.015
H 3.431 1.496 -1.518
H -3.504 0.316 0.426
H 3.337 -0.202 -1.994
C -1.027 -0.539 0.546
H -0.099 -2.310 -0.281
H 0.254 1.878 -1.067
H -3.225 -0.464 1.997
H 0.628 1.501 0.635
H -1.190 0.491 0.225
O -0.205 0.426 2.606
C 1.212 -0.785 -0.737